Electron affinities of radicals, computed (isolated molecules, 298.15 K, from a machine-learned potential, ±0.5 kcal/mol):

{"radical": "N#C[C]1CC(=O)N(C(N)=O)C1", "anion": "N#C[C-]1CC(=O)N(C(N)=O)C1", "electron_affinity_kcal_per_mol": 45.4}
{"radical": "C=C[C](OCC=CCC(C)=O)S(C)(=O)=O", "anion": "C=C[C-](OCC=CCC(C)=O)S(C)(=O)=O", "electron_affinity_kcal_per_mol": 47.9}
{"radical": "C=CC(OCC=C[CH]C(C)=O)S(C)(=O)=O", "anion": "C=CC(OCC=C[CH-]C(C)=O)S(C)(=O)=O", "electron_affinity_kcal_per_mol": 51.4}
{"radical": "CCCC([O])CC(F)(F)F", "anion": "CCCC([O-])CC(F)(F)F", "electron_affinity_kcal_per_mol": 56.3}
{"radical": "[CH2]S(=O)(=O)C(C=C)OCC=CCC(C)=O", "anion": "C=CC(OCC=CCC(C)=O)S([CH2-])(=O)=O", "electron_affinity_kcal_per_mol": 59.2}
{"radical": "O=C[CH]c1ccncc1", "anion": "O=C[CH-]c1ccncc1", "electron_affinity_kcal_per_mol": 59.6}
{"radical": "[CH2]C(=O)CC=CCOC(C=C)S(C)(=O)=O", "anion": "C=CC(OCC=CCC([CH2-])=O)S(C)(=O)=O", "electron_affinity_kcal_per_mol": 61.1}
{"radical": "N#CC1[CH]C(=O)N(C(N)=O)C1", "anion": "N#CC1[CH-]C(=O)N(C(N)=O)C1", "electron_affinity_kcal_per_mol": 64.6}
{"radical": "N#CC1CC(=O)N(C([NH])=O)C1", "anion": "N#CC1CC(=O)N(C([NH-])=O)C1", "electron_affinity_kcal_per_mol": 79.0}